Enthalpies of isomers (computed, gas phase, 298.15 K)

**C12H14O2S (±0.7 kcal/mol)**

isomer,ΔH relative to the lowest isomer listed (kcal/mol)
CS[C@H]1C[C@H](Cc2ccccc2)C(=O)O1,0.0
CS[C@H]1C(=O)OC[C@@H]1c1ccc(C)cc1,1.7
CSCOC(=O)/C=C/c1ccc(C)cc1,12.9
CC(=O)CC(=S)OCc1ccc(C)cc1,16.9
CC(=O)Cc1cccc(/C=C/[S@](C)=O)c1,35.6
Cc1ccc(CC(=S)OC[C@H]2CO2)cc1,45.7
S=C(CCc1ccccc1)OC[C@H]1CO1,46.5
COc1ccc(C2=C[C@H]([S@@](C)=O)C2)cc1,64.3

**C13H9N3O (±0.7 kcal/mol)**

isomer,ΔH relative to the lowest isomer listed (kcal/mol)
N#Cc1ccc(-c2cccnc2C(N)=O)cc1,0.0
N#Cc1ccc(-c2ccnc([C@H]3CO3)n2)cc1,41.9

**C17H25ClN2O (±0.3 kcal/mol)**

isomer,ΔH relative to the lowest isomer listed (kcal/mol)
Clc1cccc(CNCC[C@H]2CO[C@@H]3NCCC[C@H]3C2)c1,0.0
Clc1cccc(CNCC[C@H]2CO[C@@H]3NCCC[C@@H]3C2)c1,2.4
Clc1cccc(CNCC[C@H]2CO[C@H]3NCCC[C@@H]3C2)c1,6.5
Clc1cccc(CNCC[C@H]2CO[C@H]3NCCC[C@H]3C2)c1,7.0

**C14H19N3OS (±0.3 kcal/mol)**

isomer,ΔH relative to the lowest isomer listed (kcal/mol)
O=C(N[C@H]1C[C@@H]2SCC[C@H]12)[C@H]1CCCc2[nH]cnc21,0.0
O=C(N[C@H]1C[C@H]2SCC[C@H]21)[C@@H]1CCCc2[nH]cnc21,0.7
O=C(N[C@H]1C[C@H]2SCC[C@H]21)[C@H]1CCCc2[nH]cnc21,1.1
O=C(N[C@H]1C[C@H]2SCC[C@@H]21)[C@@H]1CCCc2[nH]cnc21,19.3

**C9H16O (±0.2 kcal/mol)**

isomer,ΔH relative to the lowest isomer listed (kcal/mol)
CCCC(=O)/C=C/C(C)C,0.0
CCCC(=O)/C=C\C(C)C,1.9

**C13H22N2 (±0.7 kcal/mol)**

isomer,ΔH relative to the lowest isomer listed (kcal/mol)
CC(C)c1cc(N(C)C)c(C(C)C)cn1,0.0
CN(C)c1cccc(NCC(C)(C)C)c1,2.7
c1cn(CCC2CCCCCCC2)cn1,3.1
CN(C)CNc1cccc(C(C)(C)C)c1,3.2
c1cc(CCCC2CCCCCC2)[nH]n1,5.6
CN(C)c1cccc(CN)c1C(C)(C)C,18.2